**Calculated acidities (gas phase, 298.15 K, ±0.02 eV)**

SC=Cc1ccncc1

{"ion_formed": "[S-]C=Cc1ccncc1", "atom": "S", "deprotonation_enthalpy_ev": 14.311}

C#CC(F)Cl

{"ion_formed": "[C-]#CC(F)Cl", "atom": "C", "deprotonation_enthalpy_ev": 15.646}

CC(C)(S)CC#N

{"ion_formed": "CC(C)([S-])CC#N", "atom": "S", "deprotonation_enthalpy_ev": 14.770}
{"ion_formed": "CC(C)(S)[CH-]C#N", "atom": "C", "deprotonation_enthalpy_ev": 15.773}

CC(=O)CC(C)CC=O

{"ion_formed": "CC(=O)CC(C)[CH-]C=O", "atom": "C", "deprotonation_enthalpy_ev": 15.540}
{"ion_formed": "CC(=O)[CH-]C(C)CC=O", "atom": "C", "deprotonation_enthalpy_ev": 15.551}
{"ion_formed": "[CH2-]C(=O)CC(C)CC=O", "atom": "C", "deprotonation_enthalpy_ev": 15.627}

CC1CC(N)CCC1N

{"ion_formed": "CC1CC(N)CCC1[NH-]", "atom": "N", "deprotonation_enthalpy_ev": 16.965}
{"ion_formed": "CC1CC([NH-])CCC1N", "atom": "N", "deprotonation_enthalpy_ev": 17.021}

COC(=O)C(C)C

{"ion_formed": "COC(=O)[C-](C)C", "atom": "C", "deprotonation_enthalpy_ev": 16.219}